# Calculated electron affinities of radicals (isolated molecules, 298.15 K, ±0.03 eV)

{"radical": "[CH2]C(=O)c1ccc2nc(C(F)(F)F)[nH]c2c1", "anion": "[CH2-]C(=O)c1ccc2nc(C(F)(F)F)[nH]c2c1", "electron_affinity_ev": 2.359}
{"radical": "CC(=O)c1ccc2c(c1)[N]C(C(F)(F)F)=N2", "anion": "CC(=O)c1ccc2nc(C(F)(F)F)[n-]c2c1", "electron_affinity_ev": 4.069}